# Conformers (calculated, isolated molecules, atoms numbered as in the SMILES, hydrogens last, ±0.4 kJ/mol)

## O=C(Nc1c[nH]nn1)[C@@H]1CN[C@@H]2[C@@H](C1)C[C@@H]2F

conformer: shape | ΔE (kJ/mol)
- 1: O1-C2-N3-C4 0°; C2-N3-C4-C5 -1°; O1-C2-C9-C10 68°; C2 on C9 equatorial; C16 on C12 equatorial; C15 on C13 equatorial | 0.00
- 2: O1-C2-N3-C4 0°; C2-N3-C4-C5 1°; O1-C2-C9-C10 -60°; C2 on C9 equatorial; C16 on C12 equatorial; C15 on C13 equatorial | 3.52
- 3: O1-C2-N3-C4 1°; C2-N3-C4-C5 -1°; O1-C2-C9-C10 58°; C2 on C9 equatorial; C16 on C12 equatorial; C15 on C13 equatorial | 4.37

## O=C(Nc1c[nH]nn1)[C@@H]1CN[C@H]2[C@@H](C1)C[C@@H]2F

- 1: O1-C2-N3-C4 0°; C2-N3-C4-C5 -1°; O1-C2-C9-C10 67° | 0.00
- 2: O1-C2-N3-C4 3°; C2-N3-C4-C5 -3°; O1-C2-C9-C10 34° | 7.79
- 3: O1-C2-N3-C4 0°; C2-N3-C4-C5 0°; O1-C2-C9-C10 -110° | 12.00

## O=C(Nc1c[nH]nn1)[C@@H]1CN[C@H]2[C@@H](C1)C[C@H]2F

- 1: O1-C2-N3-C4 -1°; C2-N3-C4-C5 -1°; O1-C2-C9-C10 65° | 0.00
- 2: O1-C2-N3-C4 3°; C2-N3-C4-C5 -3°; O1-C2-C9-C10 37° | 3.16
- 3: O1-C2-N3-C4 -2°; C2-N3-C4-C5 1°; O1-C2-C9-C10 96° | 4.49
- 4: O1-C2-N3-C4 1°; C2-N3-C4-C5 -1°; O1-C2-C9-C10 -104° | 6.92

## O=C(Nc1c[nH]nn1)c1nnsc1[C@@H](C(=O)c1nnsn1)C(F)F

- 1: O1-C2-N3-C4 1°; C2-N3-C4-C5 0°; O1-C2-C9-N10 -173°; S12-C13-C14-C15 -23°; C13-C14-C15-O16 25° | 0.00
- 2: O1-C2-N3-C4 0°; C2-N3-C4-C5 0°; O1-C2-C9-N10 -174°; S12-C13-C14-C15 -23°; C13-C14-C15-O16 26° | 1.25
- 3: O1-C2-N3-C4 0°; C2-N3-C4-C5 0°; O1-C2-C9-N10 176°; S12-C13-C14-C15 -112°; C13-C14-C15-O16 29° | 2.23
- 4: O1-C2-N3-C4 0°; C2-N3-C4-C5 0°; O1-C2-C9-N10 -170°; S12-C13-C14-C15 142°; C13-C14-C15-O16 147° | 7.99
- 5: O1-C2-N3-C4 1°; C2-N3-C4-C5 -1°; O1-C2-C9-N10 -180°; S12-C13-C14-C15 -58°; C13-C14-C15-O16 130° | 8.73